Conformers, calculated (gas phase, atoms numbered as in the SMILES, hydrogens last, ±0.4 kJ/mol)

CC(=O)N[C@@H]1OCC[C@@H]1C#N:

conformer,shape,relative energy (kJ/mol)
1,C1-C2-N4-C5 -176°; C2-N4-C5-O6 -171°,0.0
2,C1-C2-N4-C5 -169°; C2-N4-C5-O6 -174°,1.8
3,C1-C2-N4-C5 -174°; C2-N4-C5-O6 -170°,2.3
4,C1-C2-N4-C5 176°; C2-N4-C5-O6 71°,5.8
5,C1-C2-N4-C5 -16°; C2-N4-C5-O6 -76°,10.1

CC(=O)N[C@@H]1OCC[C@H]1C#N:

conformer,shape,relative energy (kJ/mol)
1,C1-C2-N4-C5 -171°; C2-N4-C5-O6 62°,0.0
2,C1-C2-N4-C5 170°; C2-N4-C5-O6 -168°,2.5
3,C1-C2-N4-C5 169°; C2-N4-C5-O6 -175°,8.3
4,C1-C2-N4-C5 -18°; C2-N4-C5-O6 -70°,13.6

CC(=O)N[C@@H]1OCN(/C=N/c2cccnc2)C[C@H]1Cl:

conformer,shape,relative energy (kJ/mol)
1,C1-C2-N4-C5 175°; C2-N4-C5-O6 -95°; C7-N8-C9-N10 -150°; C9-N10-C11-C12 -138°,0.0
2,C1-C2-N4-C5 178°; C2-N4-C5-O6 -100°; C7-N8-C9-N10 12°; C9-N10-C11-C12 138°,7.6
3,C1-C2-N4-C5 -13°; C2-N4-C5-O6 -78°; C7-N8-C9-N10 -152°; C9-N10-C11-C12 136°,8.8
4,C1-C2-N4-C5 -177°; C2-N4-C5-O6 70°; C7-N8-C9-N10 -152°; C9-N10-C11-C12 45°,11.6
5,C1-C2-N4-C5 176°; C2-N4-C5-O6 -98°; C7-N8-C9-N10 -4°; C9-N10-C11-C12 -139°,11.7

CC(=O)N[C@@H]1OCN(/C=N\c2cccnc2)C[C@@H]1Cl:

conformer,shape,relative energy (kJ/mol)
1,C1-C2-N4-C5 172°; C2-N4-C5-O6 -93°; C7-N8-C9-N10 -177°; C9-N10-C11-C12 116°,0.0
2,C1-C2-N4-C5 172°; C2-N4-C5-O6 -89°; C7-N8-C9-N10 -177°; C9-N10-C11-C12 -74°,2.0
3,C1-C2-N4-C5 -170°; C2-N4-C5-O6 -89°; C7-N8-C9-N10 169°; C9-N10-C11-C12 -117°,12.4
4,C1-C2-N4-C5 -170°; C2-N4-C5-O6 -168°; C7-N8-C9-N10 -21°; C9-N10-C11-C12 128°,27.4